**Tautomeric equilibria, computed (isolated molecules, 298.15 K, from a machine-learned potential, ±0.5 kcal/mol)**

tautomer A,tautomer B,ΔH (A to B) (kcal/mol),ΔG (A to B) (kcal/mol)
N=C(O)c1nc(C=O)co1,NC(=O)c1nc(C=O)co1,-12.8,-13.2